**Conformers, computed (isolated molecules, atoms numbered as in the SMILES, hydrogens last, ±0.4 kJ/mol)**

**CC(C)(C)c1n[nH]nc1[C@@H](O)c1ccncc1C#N**

conformer	shape	energy above the lowest (kJ/mol)
1	C1-C2-C5-N6 -9°; N8-C9-C10-O11 -33°; C9-C10-O11-H31 33°; C9-C10-C12-C13 -45°; hydrogen bond O11-H···N8 2.21 Å	0.00
2	C1-C2-C5-N6 138°; N8-C9-C10-O11 -16°; C9-C10-O11-H31 17°; C9-C10-C12-C13 -48°; hydrogen bond O11-H···N8 2.06 Å	0.45
3	C1-C2-C5-N6 19°; N8-C9-C10-O11 -2°; C9-C10-O11-H31 5°; C9-C10-C12-C13 129°; hydrogen bond O11-H···N8 1.99 Å	2.20
4	C1-C2-C5-N6 151°; N8-C9-C10-O11 -56°; C9-C10-O11-H31 32°; C9-C10-C12-C13 -79°	5.67

**CC(C)(C)c1nc(C(=O)Nc2cnncn2)c(N)s1**

conformer	shape	energy above the lowest (kJ/mol)
1	C1-C2-C5-N6 0°; N6-C7-C8-O9 -179°; C7-C8-N10-C11 179°; C8-N10-C11-C12 1°; C7-C17-N18-H32 -156°; hydrogen bond N18-H···O9 2.06 Å	0.00
2	C1-C2-C5-N6 63°; N6-C7-C8-O9 179°; C7-C8-N10-C11 179°; C8-N10-C11-C12 1°; C7-C17-N18-H32 13°; hydrogen bond N18-H···O9 2.06 Å	0.95
3	C1-C2-C5-N6 0°; N6-C7-C8-O9 179°; C7-C8-N10-C11 -179°; C8-N10-C11-C12 178°; C7-C17-N18-H32 13°; hydrogen bond N10-H···N6 2.16 Å; hydrogen bond N18-H···O9 2.05 Å	26.48

**CC(C)(C)c1nc(C(=O)O)cc(/C=N\O)c1CCO**

conformer	shape	energy above the lowest (kJ/mol)
1	C1-C2-C5-N6 113°; N6-C7-C8-O9 -179°; C7-C8-O10-H29 0°; C11-C12-C13-N14 57°; C13-N14-O15-H32 180°; hydrogen bond O10-H···N6 1.96 Å	0.00
2	C1-C2-C5-N6 49°; N6-C7-C8-O9 180°; C7-C8-O10-H29 0°; C11-C12-C13-N14 -110°; C13-N14-O15-H32 179°; hydrogen bond O10-H···N6 1.97 Å	9.70
3	C1-C2-C5-N6 -6°; N6-C7-C8-O9 -179°; C7-C8-O10-H29 -180°; C11-C12-C13-N14 61°; C13-N14-O15-H32 -180°	12.96
4	C1-C2-C5-N6 112°; N6-C7-C8-O9 179°; C7-C8-O10-H29 -180°; C11-C12-C13-N14 -108°; C13-N14-O15-H32 179°	14.25

**CC(C)(C)c1nc(C(F)(F)F)oc1C(F)F**

conformer	shape	energy above the lowest (kJ/mol)
1	C1-C2-C5-N6 59°; N6-C7-C8-F9 121°; O12-C13-C14-F15 -59°	0.00
2	C1-C2-C5-N6 178°; N6-C7-C8-F9 -4°; O12-C13-C14-F15 -121°	0.92
3	C1-C2-C5-N6 -120°; N6-C7-C8-F9 119°; O12-C13-C14-F15 60°	5.02

**CC(C)(C)c1nc(/C=C/C2CCNCC2)c(NO)[nH]1**

conformer	shape	energy above the lowest (kJ/mol)
1	C1-C2-C5-N6 170°; N6-C7-C8-C9 1°; C8-C9-C10-C11 -10°; C7-C16-N17-O18 -91°; C16-N17-O18-H42 -130°; C9 on C10 axial	0.00
2	C1-C2-C5-N6 -175°; N6-C7-C8-C9 -1°; C8-C9-C10-C11 -8°; C7-C16-N17-O18 90°; C16-N17-O18-H42 129°; C9 on C10 axial	0.11
3	C1-C2-C5-N6 -4°; N6-C7-C8-C9 -1°; C8-C9-C10-C11 -112°; C7-C16-N17-O18 95°; C16-N17-O18-H42 130°; C9 on C10 axial	0.83
4	C1-C2-C5-N6 116°; N6-C7-C8-C9 152°; C8-C9-C10-C11 133°; C7-C16-N17-O18 86°; C16-N17-O18-H42 129°; C9 on C10 axial	2.87
5	C1-C2-C5-N6 -179°; N6-C7-C8-C9 154°; C8-C9-C10-C11 -110°; C7-C16-N17-O18 -137°; C16-N17-O18-H42 -136°; C9 on C10 axial	3.67

**CC(C)(C)c1nc(/C=C\C2CCNCC2)c(NO)[nH]1**

conformer	shape	energy above the lowest (kJ/mol)
1	C1-C2-C5-N6 64°; N6-C7-C8-C9 4°; C8-C9-C10-C11 -86°; C7-C16-N17-O18 91°; C16-N17-O18-H42 129°; C9 on C10 equatorial	0.00
2	C1-C2-C5-N6 120°; N6-C7-C8-C9 -14°; C8-C9-C10-C11 -147°; C7-C16-N17-O18 100°; C16-N17-O18-H42 132°; C9 on C10 equatorial	0.19
3	C1-C2-C5-N6 -2°; N6-C7-C8-C9 137°; C8-C9-C10-C11 -113°; C7-C16-N17-O18 -126°; C16-N17-O18-H42 -137°; C9 on C10 equatorial	6.21
4	C1-C2-C5-N6 167°; N6-C7-C8-C9 -9°; C8-C9-C10-C11 -153°; C7-C16-N17-O18 94°; C16-N17-O18-H42 130°; C9 on C10 axial	7.57
5	C1-C2-C5-N6 92°; N6-C7-C8-C9 -3°; C8-C9-C10-C11 -151°; C7-C16-N17-O18 -94°; C16-N17-O18-H42 -130°	25.00